Electron affinities of radicals, calculated (gas phase, 298.15 K, machine-learned potential, ±2 kJ/mol):

radical	anion	electron affinity (kJ/mol)
[CH2]C(=O)NC(O)C=CC(=O)CF	[CH2-]C(=O)NC(O)C=CC(=O)CF	217
CC(=O)[N]C(O)C=CC(=O)CF	CC(=O)[N-]C(O)C=CC(=O)CF	333
CC(=O)NC([O])C=CC(=O)CF	CC(=O)NC([O-])C=CC(=O)CF	298
CC(=O)NC(O)C=CC(=O)[CH]F	CC(=O)NC(O)C=CC(=O)[CH-]F	272
[O]CCCOC(=O)OCF	O=C(OCF)OCCC[O-]	210
[C]#CC1CC1S(N)(=O)=O	[C-]#CC1CC1S(N)(=O)=O	353
C#CC1C[C]1S(N)(=O)=O	C#CC1C[C-]1S(N)(=O)=O	242
C#CC1CC1S([NH])(=O)=O	C#CC1CC1S([NH-])(=O)=O	330
[O]CCCc1cccc([SiH3])c1	[O-]CCCc1cccc([SiH3])c1	212
C[N]c1nc(Cl)cc(C(=O)O)c1Br	C[N-]c1nc(Cl)cc(C(=O)O)c1Br	290
[CH2]C(=O)Oc1cc(N(C)C)n[nH]1	[CH2-]C(=O)Oc1cc(N(C)C)n[nH]1	244
CC(=O)OC1=CC(N(C)C)=N[N]1	CC(=O)Oc1cc(N(C)C)n[n-]1	235
[CH2]C(=O)Nc1nncs1	[CH2-]C(=O)Nc1nncs1	238
CC(=O)[N]c1nncs1	CC(=O)[N-]c1nncs1	332
[O]C(=O)C=CC1CO1	O=C([O-])C=CC1CO1	349
CS[CH]C(=O)COC(C)=O	CS[CH-]C(=O)COC(C)=O	206
CSCC(=O)[CH]OC(C)=O	CSCC(=O)[CH-]OC(C)=O	200
[CH2]C(=O)OCC(=O)CSC	[CH2-]C(=O)OCC(=O)CSC	219
[NH]CC1NCc2nscc2C1Cl	[NH-]CC1NCc2nscc2C1Cl	140
NCC1[N]Cc2nscc2C1Cl	NCC1[N-]Cc2nscc2C1Cl	187
[CH2]C(=O)Nc1cc2cccc(C#N)c2[nH]1	[CH2-]C(=O)Nc1cc2cccc(C#N)c2[nH]1	250
CC(=O)[N]c1cc2cccc(C#N)c2[nH]1	CC(=O)[N-]c1cc2cccc(C#N)c2[nH]1	292
CC(=O)NC1=Cc2cccc(C#N)c2[N]1	CC(=O)Nc1cc2cccc(C#N)c2[n-]1	303